Bond strengths (calculated, isolated molecules, 298.15 K, some bonds left out, ±0.7 kcal/mol)

O=S(=O)(Nc1ccc2ccccc2c1)c1ccccc1:

bond	radicals formed	bond dissociation enthalpy (kcal/mol)
C-H	O=S(=O)(Nc1ccc2ccccc2c1)c1[c]cccc1 + [H]	114.5
C-H	O=S(=O)(Nc1[c]c2ccccc2cc1)c1ccccc1 + [H]	114.2
C-H	O=S(=O)(Nc1[c]cc2ccccc2c1)c1ccccc1 + [H]	113.7
C-H	O=S(=O)(Nc1c[c]c2ccccc2c1)c1ccccc1 + [H]	113.3
C-H	O=S(=O)(Nc1ccc2[c]cccc2c1)c1ccccc1 + [H]	113.3
C-H	O=S(=O)(Nc1ccc2ccc[c]c2c1)c1ccccc1 + [H]	113.2
C-H	O=S(=O)(Nc1ccc2ccccc2c1)c1c[c]ccc1 + [H]	113.1
C-H	O=S(=O)(Nc1ccc2ccccc2c1)c1cc[c]cc1 + [H]	113.0
C-H	O=S(=O)(Nc1ccc2c[c]ccc2c1)c1ccccc1 + [H]	113.0
C-H	O=S(=O)(Nc1ccc2cc[c]cc2c1)c1ccccc1 + [H]	112.9
C-N	[NH]S(=O)(=O)c1ccccc1 + [c]1ccc2ccccc2c1	105.2
N-H	O=S(=O)([N]c1ccc2ccccc2c1)c1ccccc1 + [H]	89.7
C-S	O=[S](=O)Nc1ccc2ccccc2c1 + [c]1ccccc1	85.7
N-S	O=[S](=O)c1ccccc1 + [NH]c1ccc2ccccc2c1	60.9

O=S(=O)(Nc1ccc2cccnc2c1)C1CCCCC1:

bond	radicals formed	bond dissociation enthalpy (kcal/mol)
C-H	O=S(=O)(Nc1[c]c2ncccc2cc1)C1CCCCC1 + [H]	115.7
C-H	O=S(=O)(Nc1[c]cc2cccnc2c1)C1CCCCC1 + [H]	114.7
C-H	O=S(=O)(Nc1ccc2c[c]cnc2c1)C1CCCCC1 + [H]	113.6
C-H	O=S(=O)(Nc1c[c]c2cccnc2c1)C1CCCCC1 + [H]	113.1
C-H	O=S(=O)(Nc1ccc2[c]ccnc2c1)C1CCCCC1 + [H]	112.6
C-H	O=S(=O)(Nc1ccc2cc[c]nc2c1)C1CCCCC1 + [H]	106.3
C-N	[NH]S(=O)(=O)C1CCCCC1 + [c]1ccc2cccnc2c1	104.0
C-H	O=S(=O)(Nc1ccc2cccnc2c1)C1[CH]CCCC1 + [H]	99.6
C-H	O=S(=O)(Nc1ccc2cccnc2c1)C1CC[CH]CC1 + [H]	99.4
C-H	O=S(=O)(Nc1ccc2cccnc2c1)C1C[CH]CCC1 + [H]	99.3
C-H	O=S(=O)(Nc1ccc2cccnc2c1)[C]1CCCCC1 + [H]	95.8
N-H	O=S(=O)([N]c1ccc2cccnc2c1)C1CCCCC1 + [H]	90.0
C-S	O=[S](=O)Nc1ccc2cccnc2c1 + [CH]1CCCCC1	76.2
N-S	O=[S](=O)C1CCCCC1 + [NH]c1ccc2cccnc2c1	61.7

O=S(=O)(Nc1cccc2c1CCNC2)c1ccccc1:

bond	radicals formed	bond dissociation enthalpy (kcal/mol)
C-H	O=S(=O)(Nc1[c]ccc2c1CCNC2)c1ccccc1 + [H]	115.2
C-H	O=S(=O)(Nc1cccc2c1CCNC2)c1[c]cccc1 + [H]	114.8
C-H	O=S(=O)(Nc1c[c]cc2c1CCNC2)c1ccccc1 + [H]	113.1
C-H	O=S(=O)(Nc1cccc2c1CCNC2)c1c[c]ccc1 + [H]	113.1
C-H	O=S(=O)(Nc1cccc2c1CCNC2)c1cc[c]cc1 + [H]	113.0
C-H	O=S(=O)(Nc1cc[c]c2c1CCNC2)c1ccccc1 + [H]	112.8
C-N	[NH]S(=O)(=O)c1ccccc1 + [c]1cccc2c1CCNC2	106.0
N-H	O=S(=O)(Nc1cccc2c1CC[N]C2)c1ccccc1 + [H]	95.0
N-H	O=S(=O)([N]c1cccc2c1CCNC2)c1ccccc1 + [H]	93.3
C-H	O=S(=O)(Nc1cccc2c1C[CH]NC2)c1ccccc1 + [H]	92.7
C-H	O=S(=O)(Nc1cccc2c1[CH]CNC2)c1ccccc1 + [H]	86.8
C-S	O=[S](=O)Nc1cccc2c1CCNC2 + [c]1ccccc1	86.5
C-H	O=S(=O)(Nc1cccc2c1CCN[CH]2)c1ccccc1 + [H]	78.6
N-S	O=[S](=O)c1ccccc1 + [NH]c1cccc2c1CCNC2	62.1

O=S(=O)(Nc1cccc2c1CNCO2)c1cccnc1:

bond	radicals formed	bond dissociation enthalpy (kcal/mol)
C-H	O=S(=O)(Nc1cc[c]c2c1CNCO2)c1cccnc1 + [H]	115.0
C-H	O=S(=O)(Nc1[c]ccc2c1CNCO2)c1cccnc1 + [H]	114.2
C-H	O=S(=O)(Nc1cccc2c1CNCO2)c1[c]ccnc1 + [H]	114.1
C-H	O=S(=O)(Nc1cccc2c1CNCO2)c1c[c]cnc1 + [H]	113.8
C-H	O=S(=O)(Nc1c[c]cc2c1CNCO2)c1cccnc1 + [H]	113.1
C-H	O=S(=O)(Nc1cccc2c1CNCO2)c1[c]nccc1 + [H]	108.3
C-H	O=S(=O)(Nc1cccc2c1CNCO2)c1cc[c]nc1 + [H]	107.8
C-N	[NH]S(=O)(=O)c1cccnc1 + [c]1cccc2c1CNCO2	105.4
N-H	O=S(=O)(Nc1cccc2c1C[N]CO2)c1cccnc1 + [H]	99.2
C-H	O=S(=O)(Nc1cccc2c1CN[CH]O2)c1cccnc1 + [H]	95.1
N-H	O=S(=O)([N]c1cccc2c1CNCO2)c1cccnc1 + [H]	92.0
C-S	O=[S](=O)Nc1cccc2c1CNCO2 + [c]1cccnc1	85.0
C-H	O=S(=O)(Nc1cccc2c1[CH]NCO2)c1cccnc1 + [H]	81.2
N-S	O=[S](=O)c1cccnc1 + [NH]c1cccc2c1CNCO2	61.4

O=S(=O)(Nc1cccc2c1ccc1ccccc12)C1CNCS1:

bond	radicals formed	bond dissociation enthalpy (kcal/mol)
C-H	O=S(=O)(Nc1[c]ccc2c1ccc1ccccc12)C1CNCS1 + [H]	115.0
C-H	O=S(=O)(Nc1cccc2c1ccc1[c]cccc12)C1CNCS1 + [H]	113.3
C-H	O=S(=O)(Nc1c[c]cc2c1ccc1ccccc12)C1CNCS1 + [H]	113.1
C-H	O=S(=O)(Nc1cccc2c1ccc1c[c]ccc12)C1CNCS1 + [H]	112.5
C-H	O=S(=O)(Nc1cccc2c1c[c]c1ccccc12)C1CNCS1 + [H]	112.5
C-H	O=S(=O)(Nc1cccc2c1ccc1cc[c]cc12)C1CNCS1 + [H]	112.2
C-H	O=S(=O)(Nc1cc[c]c2c1ccc1ccccc12)C1CNCS1 + [H]	111.2
C-H	O=S(=O)(Nc1cccc2c1[c]cc1ccccc12)C1CNCS1 + [H]	110.8
C-H	O=S(=O)(Nc1cccc2c1ccc1ccc[c]c12)C1CNCS1 + [H]	110.7
C-N	[NH]S(=O)(=O)C1CNCS1 + [c]1cccc2c1ccc1ccccc12	104.3
N-H	O=S(=O)(Nc1cccc2c1ccc1ccccc12)C1C[N]CS1 + [H]	95.7
C-H	O=S(=O)(Nc1cccc2c1ccc1ccccc12)C1[CH]NCS1 + [H]	93.7
C-H	O=S(=O)(Nc1cccc2c1ccc1ccccc12)C1CN[CH]S1 + [H]	93.7
C-H	O=S(=O)(Nc1cccc2c1ccc1ccccc12)[C]1CNCS1 + [H]	90.1
N-H	O=S(=O)([N]c1cccc2c1ccc1ccccc12)C1CNCS1 + [H]	86.5
C-S	O=[S](=O)Nc1cccc2c1ccc1ccccc12 + [CH]1CNCS1	68.3
N-S	O=[S](=O)C1CNCS1 + [NH]c1cccc2c1ccc1ccccc12	58.0

O=S(=O)(Nc1ccccc1)C12CCCCC1CSC2:

bond	radicals formed	bond dissociation enthalpy (kcal/mol)
C-H	O=S(=O)(Nc1[c]cccc1)C12CCCCC1CSC2 + [H]	114.3
C-H	O=S(=O)(Nc1cc[c]cc1)C12CCCCC1CSC2 + [H]	113.6
C-H	O=S(=O)(Nc1c[c]ccc1)C12CCCCC1CSC2 + [H]	112.9
C-N	[NH]S(=O)(=O)C12CCCCC1CSC2 + [c]1ccccc1	101.4
C-H	O=S(=O)(Nc1ccccc1)C12CCC[CH]C1CSC2 + [H]	99.2
C-H	O=S(=O)(Nc1ccccc1)C12C[CH]CCC1CSC2 + [H]	98.9
C-H	O=S(=O)(Nc1ccccc1)C12CC[CH]CC1CSC2 + [H]	98.0
C-H	O=S(=O)(Nc1ccccc1)C12[CH]CCCC1CSC2 + [H]	96.5
C-H	O=S(=O)(Nc1ccccc1)C12CCCC[C]1CSC2 + [H]	94.4
C-H	O=S(=O)(Nc1ccccc1)C12CCCCC1[CH]SC2 + [H]	90.0
N-H	O=S(=O)([N]c1ccccc1)C12CCCCC1CSC2 + [H]	89.2
C-H	O=S(=O)(Nc1ccccc1)C12[CH]SCC1CCCC2 + [H]	87.5
C-S	O=[S](=O)Nc1ccccc1 + C1CCC2CSC[C]2C1	69.8
N-S	O=[S](=O)C12CCCCC1CSC2 + [NH]c1ccccc1	58.0

O=S(=O)(Nc1ccccc1)c1cccc(C=NO)c1:

bond	radicals formed	bond dissociation enthalpy (kcal/mol)
C-H	O=S(=O)(Nc1ccccc1)c1[c]ccc(C=NO)c1 + [H]	114.9
C-H	O=S(=O)(Nc1ccccc1)c1[c]c(C=NO)ccc1 + [H]	114.6
C-H	O=S(=O)(Nc1ccccc1)c1cc[c]c(C=NO)c1 + [H]	113.9
C-H	O=S(=O)(Nc1[c]cccc1)c1cccc(C=NO)c1 + [H]	113.6
C-H	O=S(=O)(Nc1cc[c]cc1)c1cccc(C=NO)c1 + [H]	113.4
C-H	O=S(=O)(Nc1ccccc1)c1c[c]cc(C=NO)c1 + [H]	113.2
C-H	O=S(=O)(Nc1c[c]ccc1)c1cccc(C=NO)c1 + [H]	113.0
C-C	O=S(=O)(Nc1ccccc1)c1c[c]ccc1 + [CH]=NO	112.6
N-H	O=S(=O)([N]c1ccccc1)c1cccc(C=NO)c1 + [H]	94.3
C-S	O=[S](=O)Nc1ccccc1 + ON=Cc1c[c]ccc1	85.8
O-H	[O]N=Cc1cccc(S(=O)(=O)Nc2ccccc2)c1 + [H]	83.3
N-O	[N]=Cc1cccc(S(=O)(=O)Nc2ccccc2)c1 + [OH]	63.3
N-S	O=[S](=O)c1cccc(C=NO)c1 + [NH]c1ccccc1	62.6

O=S(=O)(Nc1ccccc1)c1cccc(O)n1:

bond	radicals formed	bond dissociation enthalpy (kcal/mol)
C-H	O=S(=O)(Nc1ccccc1)c1[c]ccc(O)n1 + [H]	117.1
C-O	O=S(=O)(Nc1ccccc1)c1ccc[c]n1 + [OH]	115.6
C-H	O=S(=O)(Nc1ccccc1)c1cc[c]c(O)n1 + [H]	115.5
C-H	O=S(=O)(Nc1[c]cccc1)c1cccc(O)n1 + [H]	113.7
C-H	O=S(=O)(Nc1cc[c]cc1)c1cccc(O)n1 + [H]	113.4
C-H	O=S(=O)(Nc1ccccc1)c1c[c]cc(O)n1 + [H]	113.0
C-H	O=S(=O)(Nc1c[c]ccc1)c1cccc(O)n1 + [H]	112.9
C-N	[NH]S(=O)(=O)c1cccc(O)n1 + [c]1ccccc1	106.1
O-H	[O]c1cccc(S(=O)(=O)Nc2ccccc2)n1 + [H]	97.4
N-H	O=S(=O)([N]c1ccccc1)c1cccc(O)n1 + [H]	92.8
C-S	O=[S](=O)Nc1ccccc1 + Oc1ccc[c]n1	80.4
N-S	O=[S](=O)c1cccc(O)n1 + [NH]c1ccccc1	63.5